## Conformers of CC(C)(CN[C@H]1C[C@H](/C=N/O)CCS1)OB(O)c1nnns1, calculated (isolated molecules, atoms numbered as in the SMILES, hydrogens last, machine-learned potential, ±0.4 kJ/mol)

| conformer | shape | relative energy (kJ/mol) |
| --- | --- | --- |
| 1 | C1-C2-C4-N5 -55°; C2-C4-N5-C6 -168°; C4-N5-C6-C7 63°; C7-C8-C9-N10 114°; C9-N10-O11-H37 -179°; N5 on C6 axial; C9 on C8 equatorial | 0.0 |
| 2 | C1-C2-C4-N5 65°; C2-C4-N5-C6 111°; C4-N5-C6-C7 73°; C7-C8-C9-N10 -3°; C9-N10-O11-H37 179°; N5 on C6 axial; C9 on C8 equatorial | 18.0 |
| 3 | C1-C2-C4-N5 59°; C2-C4-N5-C6 168°; C4-N5-C6-C7 165°; C7-C8-C9-N10 -2°; C9-N10-O11-H37 0°; N5 on C6 axial; C9 on C8 equatorial | 22.3 |
| 4 | C1-C2-C4-N5 179°; C2-C4-N5-C6 170°; C4-N5-C6-C7 64°; C7-C8-C9-N10 115°; C9-N10-O11-H37 0°; N5 on C6 axial; C9 on C8 equatorial | 51.3 |